Geometry, calculated (isolated molecules, Å, at the energy minimum):

**CC(C)(C)c1cc(CC#N)n[nH]1, C9H13N3**

25
CC(C)(C)c1cc(CC#N)n[nH]1
H -1.8041 -2.1880 -0.3781
H 1.8373 -2.0978 0.5545
H 0.3200 1.7263 0.8433
C 0.6462 3.0990 -1.8276
H -0.1086 -1.5503 2.8820
N 0.2569 0.7395 -2.3038
C 0.0664 -0.1763 -0.2433
C -0.0437 4.0727 -0.9804
H -2.3161 -0.9761 0.7980
H 1.0726 -0.3817 2.2817
C -0.1679 -1.2841 0.7461
H 0.6478 -3.2295 1.2128
H -0.6365 0.0587 2.3866
H 0.3170 3.2192 -2.8579
H -0.0616 -1.2489 -2.0698
N -0.5769 4.8295 -0.2886
C 0.3838 1.6904 -1.3889
C 0.2731 1.1784 -0.0806
N 0.0704 -0.3827 -1.5825
H 0.6580 -2.8694 -0.5096
H -1.7968 -2.5773 1.3432
C 0.0552 -0.7517 2.1585
H 1.7132 3.3222 -1.7935
C -1.6101 -1.7856 0.6167
C 0.8045 -2.4366 0.4811

Rotational constants (GHz): 1.876, 0.518, 0.453

**CS(=O)(=O)C[C@H](O)c1ccc(F)cc1, C9H11FO3S**

25
CS(=O)(=O)C[C@H](O)c1ccc(F)cc1
C 0.4923 -1.0925 -0.5144
O -0.1888 -1.1997 1.7572
H -2.5752 3.4987 2.2930
C -0.5492 0.8837 0.5679
S -1.9801 1.4249 1.4725
C -1.7037 3.1443 1.7471
H -1.5163 -0.9982 0.1819
C -0.5279 -0.6531 0.5046
O -3.1280 1.2801 0.6270
C 1.7778 -1.4578 -0.1260
H 0.3469 1.2378 1.0777
C 2.3637 -1.8090 -2.4113
H 2.0276 -1.4729 0.9241
F 3.2746 -2.1592 -3.3344
H -1.6288 3.6493 0.7879
H -0.8063 -0.8388 2.4055
O -1.9603 0.7627 2.7531
H -0.8450 -0.8305 -2.1746
H -0.8042 3.2737 2.3417
H 3.7255 -2.1155 -0.7972
H -0.6210 1.3215 -0.4266
H 0.8497 -1.4733 -3.8817
C 0.1580 -1.0989 -1.8670
C 1.0933 -1.4562 -2.8302
C 2.7253 -1.8212 -1.0776

Rotational constants (GHz): 1.708, 0.260, 0.246

**C[C@H](N[C@H]1OCCC[C@H]1N(C)C)c1ncc([N+](=O)[O-])cc1[N+](=O)[O-], C14H21N5O5**

45
C[C@H](N[C@H]1OCCC[C@H]1N(C)C)c1ncc([N+](=O)[O-])cc1[N+](=O)[O-]
C 1.7829 0.6077 -3.8154
O 2.3211 2.5131 -5.6773
H 1.4827 0.0867 3.8086
H -3.2444 -2.6936 0.9070
H 1.6265 0.3434 -4.8507
H 1.6994 -2.7729 -1.8323
H -0.3062 -2.2490 1.1549
C -1.5916 0.7017 2.3753
C 2.1947 1.2169 -1.2250
H 2.8286 3.1733 -1.8633
C -2.7818 -2.0799 0.1196
H -2.5666 1.0007 2.7564
C -0.5807 0.6849 3.5154
O 2.0352 2.6129 0.5857
N 1.4930 -0.3099 -2.8913
N 2.4640 1.5456 0.1752
O 0.6363 -1.0982 2.4288
H 0.6242 -3.1241 -0.4835
H -0.4709 1.6845 3.9378
N 0.1961 -0.4239 0.2033
H -1.8515 -2.5542 -0.1826
N -2.5501 -0.7099 0.5595
N 2.5399 2.8456 -4.5229
C 2.4681 2.1979 -2.1514
H -3.7137 0.9952 0.9665
H 2.0875 -1.2388 0.1039
H -0.9291 0.0232 4.3117
H -4.4568 -0.2002 -0.0868
H -0.6146 -0.2242 -0.3769
H -2.0510 -1.3846 2.5029
O 2.9742 3.9301 -4.1679
H 0.0210 -2.2536 -1.9091
H -1.2892 1.4305 1.6194
C 0.7571 0.1991 3.0068
C 1.2552 -1.0682 -0.5797
H -3.4454 -2.0706 -0.7429
H -4.3685 -0.5056 1.6568
C 0.8715 -2.3845 -1.2424
C 2.2580 1.8619 -3.4770
C 1.6912 -0.0366 -1.6009
C -3.8362 -0.0701 0.7975
O 3.1305 0.7510 0.8180
C -1.6778 -0.6815 1.7384
H 1.1556 0.9035 2.2771
C -0.2682 -1.1754 1.3527

Rotational constants (GHz): 0.398, 0.142, 0.127

**CC#C[C@H]1N[C@@H]1CC#N, C7H8N2**

17
CC#C[C@H]1N[C@@H]1CC#N
H 1.1573 1.1530 -0.0188
C -0.9402 -0.3989 0.6152
C -1.7880 -0.9282 3.0866
H -2.3350 -1.8688 3.1032
C 1.5849 0.5911 -2.1106
C -1.3263 -0.6315 1.7347
H -2.4504 -0.1438 3.4474
C 0.6828 0.7808 -0.9174
N 3.4944 -1.1269 -1.5969
H 0.9939 0.2389 -2.9550
H -0.6765 -0.8674 -1.4619
C -0.4913 -0.1022 -0.7198
H -0.9933 1.8655 -0.4978
N -0.6524 1.2741 -1.2472
C 2.6551 -0.3689 -1.8356
H 2.0324 1.5423 -2.3985
H -0.9474 -1.0093 3.7726

Rotational constants (GHz): 3.031, 0.751, 0.628

**C[C@H](C=O)OCCc1ccncc1O[C@@H]1CSN[C@H]1C, C14H20N2O3S**

40
C[C@H](C=O)OCCc1ccncc1O[C@@H]1CSN[C@H]1C
C 0.9440 -3.3221 -1.1159
H -0.2292 2.1761 1.8135
H -0.9535 -3.0096 -0.0717
H 2.2268 0.6578 3.4196
C -0.0028 1.7781 0.8219
H 1.7633 -3.2056 -0.4108
C -1.0285 3.6603 -0.1481
O 0.0937 2.8267 -0.1280
C -0.9966 4.4739 -1.4305
C 0.6578 -2.4865 1.9977
H 0.6723 -4.3741 -1.1806
H -1.8240 5.1814 -1.4638
S 1.4087 -2.7159 -2.7831
C -0.9241 -1.9934 -2.0030
H -2.5292 -3.4327 -2.0024
O -0.2468 4.6685 1.9041
H -1.5604 -1.1369 -1.7764
H -1.9556 3.0658 -0.1175
C 0.6912 -1.3486 1.1964
C -0.2538 -2.4669 -0.7104
C 1.7663 -0.2204 2.9871
H 1.6051 0.8011 -0.1762
C 1.3348 1.0619 0.8470
C 1.2749 -0.1755 1.6916
H -0.0589 5.0234 -1.4899
H -1.1025 -3.9433 -2.9192
H -1.0683 3.8108 -2.2883
N 1.1371 -2.5156 3.2460
C -1.7329 -3.0928 -2.6636
C 1.6745 -1.3970 3.7248
N 0.1593 -1.5290 -2.8745
H 0.2370 -3.4137 1.6346
H -2.1764 -2.7171 -3.5825
C -1.0827 4.6028 1.0400
H 2.0527 -1.4417 4.7374
H 0.5297 -0.6724 -2.4770
H 2.0910 1.7426 1.2354
H -1.9719 5.2630 1.0540
H -0.8004 1.0878 0.5263
O 0.1786 -1.2713 -0.0643

Rotational constants (GHz): 0.363, 0.194, 0.139

**OB(O)[C@H]1N[C@@H]1C1CCC1, C6H12BNO2**

22
OB(O)[C@H]1N[C@@H]1C1CCC1
H 1.3491 -1.0625 1.5634
C 1.2220 0.5218 -2.7053
H 0.5347 -1.4618 -2.0922
C -0.1681 -0.4566 0.3496
H -3.2288 0.9060 3.2153
H 2.2498 -1.2381 -1.6949
H 1.6285 0.5853 -0.1003
O -2.4070 1.1329 2.7752
H 0.3236 1.0017 1.8877
H 2.1694 1.0585 -2.7083
N 0.3424 -1.1733 1.5163
O -2.1726 -1.2183 2.7211
C -0.3237 0.1523 1.7040
B -1.6947 0.0231 2.4420
C 0.2381 1.1334 -1.6842
H -1.4939 -1.8616 2.4763
C 1.2936 -0.7322 -1.8073
H 0.8813 0.3963 -3.7298
C 0.7840 0.1390 -0.6336
H -1.0399 -0.9283 -0.0933
H 0.3058 2.1960 -1.4640
H -0.7934 0.8864 -1.9378

Rotational constants (GHz): 3.131, 0.626, 0.564